Calculated geometry (isolated molecules, Å, at the energy minimum)

28
C9H15N3O
H 1.5394 1.0450 0.8945
H -2.6292 1.0537 -1.1893
H -1.8682 1.8227 -2.5870
C 1.0239 -0.6438 2.0700
N -0.0372 -1.7233 -2.0023
H -0.8200 -0.2287 3.2300
H 1.6056 -0.2986 2.9271
C 0.8500 -0.4825 -0.4277
H 0.0384 3.4912 -0.8815
C -1.9060 1.8060 -1.4921
C 0.3688 2.5244 -1.2584
H -2.2311 2.7817 -1.1343
H -0.8902 -2.5178 1.2190
H 1.4857 -2.5911 -0.7953
H 2.6423 -0.3129 0.7262
N -0.6130 1.5092 -0.8947
H -0.2791 -2.4718 -2.6224
C -0.1628 0.2036 -1.1477
H -0.7641 -2.6849 2.9917
C -0.4993 -0.5878 2.2567
H 1.3347 2.2914 -0.8180
H 0.4944 2.5954 -2.3465
N -0.6957 -0.5508 -2.1046
C 1.5873 -0.0401 0.7935
C -0.4371 -2.1127 2.1244
O 1.0050 -2.0904 2.0231
C 0.8930 -1.7229 -1.0239
H -1.0353 -0.0641 1.4696
SMILES: CN(C)c1n[nH]cc1C[C@H]1CCO1

44
C15H24N2O3
H 1.5843 1.7071 -1.9148
O 1.1541 -1.1694 0.6324
H 0.8756 -3.5095 -0.5489
N -0.1845 -0.9723 -2.4662
C -0.9687 0.2551 -0.5189
C 1.5157 -0.1639 -0.1723
C 0.2520 1.5260 1.1847
C -3.3520 0.6181 -0.7301
H -0.3428 3.5398 0.7752
H 0.9723 1.0650 1.8692
C 1.5318 3.0428 -0.1811
C -1.5875 0.0386 0.8705
C 0.5816 3.0114 1.0140
H 0.0341 2.5141 -1.6334
H 3.0786 -1.8841 0.7945
H 2.3593 -3.8245 2.2117
H -0.0824 -1.8157 -3.0012
C 2.0684 -2.2889 0.7492
C 0.4233 0.8953 -0.2439
H -1.2278 -0.8879 1.3202
H 1.7869 -2.2922 2.8841
H -3.5069 -0.9626 0.7653
C -3.1075 0.0453 0.6827
C 1.9130 -3.1868 -0.4593
H 1.6484 4.0360 -0.6119
C -0.9267 -1.0324 -1.3256
C 0.8893 2.0468 -1.1488
H -1.8801 2.1955 -0.7464
H -3.6440 -0.1858 -1.4049
H 2.2052 -2.6630 -1.3665
N -1.1286 1.2458 1.5715
H 0.4333 -0.2049 -2.6549
C -2.0057 1.1995 -1.1681
O 2.5779 -0.1087 -0.7441
O -1.5531 -2.0304 -1.0189
C 1.6979 -2.9762 2.0422
H 1.0028 3.4546 1.9158
H 2.5218 2.6841 0.1079
H -4.1389 1.3695 -0.7522
H 2.5478 -4.0654 -0.3485
H -1.8990 1.2647 -2.2506
H -3.5659 0.6621 1.4548
H 0.6722 -3.3400 1.9933
H -1.2253 1.1469 2.5725
SMILES: CC(C)OC(=O)[C@]12CCC[C@H]1N[C@H]1CCC[C@]12C(N)=O

44
C15H24N2O3
H 1.5330 -3.7500 1.0872
H -1.7866 0.8919 3.6970
H 2.0712 3.2112 -1.5129
C 1.2512 -1.6659 -1.3351
H -2.3035 -0.5737 2.8545
H 1.1896 2.1223 0.8965
C -0.8481 0.9302 -0.1474
H -0.3827 1.9834 -2.6793
H 0.3257 -3.6014 -0.9422
C 0.6656 1.7991 -2.4789
O -1.6794 1.2975 -0.9393
O -0.7245 -2.1637 1.5292
H 2.3105 -1.3778 -1.4242
C 0.7801 -1.0293 -0.0099
H 2.7772 -1.0307 0.8011
H -3.5327 2.9419 2.1455
H -3.5050 0.6275 3.3752
H 1.2480 2.0026 -3.3759
H 0.4106 3.3714 -0.9764
C 0.9412 0.4148 -1.9306
H 2.5019 1.3864 -0.0258
H 1.5473 -1.5657 1.9622
H -3.0707 0.8064 0.9231
C -2.4999 0.4893 2.9782
C 1.3104 -3.1438 -1.0116
H -1.8016 3.1143 2.4591
C -2.5384 2.7077 1.7664
H 0.8573 -1.1348 -3.3027
C -0.5591 -1.6851 0.4202
C 0.5822 0.4689 -0.4377
N -1.5236 -1.7040 -0.5270
N 0.5072 -0.9240 -2.3752
C 1.1745 2.6494 -1.2596
C 1.4528 1.6788 -0.0604
H -2.3967 -2.1438 -0.2997
H 2.0432 0.3857 -1.9128
C -2.3706 1.2078 1.6554
H 3.0539 -3.3262 0.3147
O -1.0362 0.9080 1.1784
C 1.8481 -1.5880 0.9198
H -2.4186 3.1818 0.7948
C 2.0020 -3.0572 0.3941
H 1.9069 -3.7142 -1.7209
H -1.3136 -1.3994 -1.4674
SMILES: CC(C)OC(=O)[C@]12CCC[C@@H]1N[C@@H]1CCC[C@]12C(N)=O

37
C14H18BrNO3
C 0.7243 -2.0435 1.9686
H -2.8505 -0.9533 0.3949
H 0.0107 -1.4082 -0.5691
H -2.2556 0.6346 -1.4204
C -0.6179 0.6011 -0.0102
O 0.6569 -2.0708 3.3519
H -2.3400 -1.4322 -1.2345
C -1.3330 1.1772 -1.2429
H -0.7987 -0.6171 -3.3751
C -0.0064 0.1072 -3.1833
C 1.3750 1.6139 2.7438
H -2.1400 -2.5407 0.1145
Br -1.9912 2.9792 -0.7601
H -1.1973 0.9639 0.8403
C -0.4347 -1.3527 3.6149
C -0.6936 -0.9428 0.1158
C 0.8139 1.1916 0.1640
H 0.8031 2.1825 -0.3023
H 2.9092 0.9136 -0.1409
H 1.5456 -2.5666 1.5189
H 1.5979 1.7810 3.7684
H 2.0361 -0.5851 0.0452
H 2.0603 1.1719 -2.4528
H 0.2153 2.1035 -2.4022
C -0.5743 1.3663 -2.5479
C 1.1057 1.4227 1.5840
O 0.9460 -0.5799 -2.3982
H -1.5147 -0.6816 4.9544
C -2.0934 -1.4920 -0.1755
O -0.7212 -1.2241 4.9056
H 2.9493 -0.3225 -2.1969
N -1.0738 -0.8790 2.6048
H -1.2597 1.8098 -3.2721
C 2.0321 0.2090 -1.9371
H 0.4335 0.3835 -4.1485
C -0.3120 -1.3148 1.5111
C 1.9929 0.3943 -0.4309
SMILES: C#C[C@H]1CCOCC[C@H](Br)[C@H]1[C@H](C)c1coc(O)n1

37
C14H18BrNO3
C -0.5821 0.4568 -0.3211
H 1.4939 2.0265 1.9916
C 1.4899 0.6370 -1.9588
C 0.2208 -1.0058 2.9187
H -0.5900 0.4551 -2.4649
H -1.3356 -2.8627 -1.2850
H 1.2888 -0.0556 0.6552
H -0.5634 4.6003 -2.1450
H 2.1057 1.0831 -1.1775
C 0.7066 -2.5048 -0.8794
H 1.3272 -1.3008 -2.9168
H 1.0833 -1.6431 2.9438
H 1.2857 2.4513 0.2889
C -0.6631 -2.0035 -1.3089
C -0.2199 -0.0282 2.1027
C 0.4024 0.5377 0.8702
H -0.0746 2.5816 1.3966
C -0.2196 2.3780 -1.8563
O 1.7365 -1.5365 -0.8941
H 1.7554 1.1465 -2.8877
H -1.3814 1.1537 -0.0663
H 2.9439 -0.8655 -2.3790
H -0.6382 -1.6809 -2.3499
C 0.0030 0.9385 -1.6816
H -1.5122 -1.2927 0.5379
H 0.6717 -2.8707 0.1472
H -3.2434 0.4779 4.1862
O -2.6457 -0.2040 4.5095
C 1.8872 -0.8213 -2.1100
Br -3.0703 -0.5875 -1.2255
C -0.3961 3.5603 -2.0131
O -0.6984 -1.1599 3.9463
N -1.4399 0.4574 2.5997
H 0.9777 -3.3465 -1.5269
C 0.8056 1.9894 1.1480
C -1.6308 -0.2527 3.6568
C -1.2806 -0.9085 -0.4514
SMILES: C#C[C@H]1CCOCC[C@H](Br)[C@H]1[C@@H](C)c1coc(O)n1

37
C14H18BrNO3
H 1.9571 3.6791 -1.1072
H -0.1500 -0.9515 0.3218
H 1.9072 -0.8215 -1.0191
H 1.3860 -2.6339 -2.5680
C 2.5654 1.8129 2.6947
H 3.0607 3.3843 3.5305
H -1.3210 -0.3541 2.6373
C 0.1673 0.4121 -1.3207
Br -3.0850 1.1872 -0.8465
C -0.4968 0.9843 1.1365
H -1.2227 1.3354 3.1309
C -0.5984 -0.0172 -0.0251
C 1.8543 0.0680 1.7026
H -1.9286 -0.9691 -2.4267
O 2.9578 0.5836 2.3662
C -2.0374 -0.4084 -0.3527
C 0.5784 -1.9816 -2.2322
H 1.7181 -0.2408 -2.6599
O -0.0753 -2.6411 -1.1565
H -1.7414 -3.4020 -2.1072
C 1.4475 2.7499 -1.1691
C -1.4495 0.6748 2.2958
O 3.4674 2.5301 3.3551
H -2.5315 -0.7697 0.5453
H -0.5777 0.5572 -2.1083
H -1.8121 -3.2184 -0.3526
N 1.3773 2.1563 2.3392
H -2.4898 0.8331 2.0171
H -0.1052 -1.8509 -3.0752
H -3.2788 -1.6467 -1.5658
C 1.1722 -0.6488 -1.8066
C -2.2157 -1.4174 -1.4761
H -0.7218 1.9854 0.7663
C 0.8983 1.0194 1.6734
C -1.4822 -2.7389 -1.2743
C 0.8592 1.6983 -1.2090
H 1.9470 -0.9392 1.3461
SMILES: C#C[C@H]1CCOCC[C@H](Br)[C@@H]1[C@@H](C)c1coc(O)n1